**Computed reaction energies (gas phase, 298.15 K, ±0.7 kcal/mol)**

{"reaction": "CC(=O)C(O)N(C)C + O (water) = CN(C)C(O)C(C)(O)O", "delta_h_kcal_per_mol": -6.0, "gibbs_energy_of_reaction_kcal_per_mol": 6.4}
{"reaction": "NC(=O)c1ccc2ccc(F)nc2c1 + O[N+](=O)[O-] (nitric acid) = NC(=O)c1cc2nc(F)ccc2cc1[N+](=O)[O-] + O (water)", "delta_h_kcal_per_mol": -23.7, "gibbs_energy_of_reaction_kcal_per_mol": -22.2}
{"reaction": "c1ccc(Oc2cnn[nH]2)cc1 + O[N+](=O)[O-] (nitric acid) = O=[N+]([O-])c1ccc(Oc2cnn[nH]2)cc1 + O (water)", "delta_h_kcal_per_mol": -29.5, "gibbs_energy_of_reaction_kcal_per_mol": -28.0}
{"reaction": "OCN1CCC(F)C1 = O=CN1CCC(F)C1 + [H][H] (hydrogen)", "delta_h_kcal_per_mol": 1.3, "gibbs_energy_of_reaction_kcal_per_mol": -8.2}
{"reaction": "C=Cc1cc(N)n[nH]1 + O (water) = Nc1cc(CCO)[nH]n1", "delta_h_kcal_per_mol": -8.3, "gibbs_energy_of_reaction_kcal_per_mol": 3.2}
{"reaction": "CC(=O)Oc1ccc2ccc(C(C)(C)C)cc2n1 + ClCl (chlorine) = CC(C)(C)c1ccc2ccc(OC(=O)CCl)nc2c1 + Cl (hydrogen chloride)", "delta_h_kcal_per_mol": -22.8, "gibbs_energy_of_reaction_kcal_per_mol": -21.7}